Calculated conformers (isolated molecules, atoms numbered as in the SMILES, hydrogens last, ±0.1 kcal/mol)

**COC(=O)c1ccc2nc(O)[nH]c2c1**

conformer: shape, relative energy (kcal/mol)
1: C1-O2-C3-O4 0°; O2-C3-C5-C6 0°; N9-C10-O11-H20 0°, 0.00
2: C1-O2-C3-O4 0°; O2-C3-C5-C6 180°; N9-C10-O11-H20 0°, 0.27
3: C1-O2-C3-O4 0°; O2-C3-C5-C6 0°; N9-C10-O11-H20 179°, 6.67
4: C1-O2-C3-O4 0°; O2-C3-C5-C6 -180°; N9-C10-O11-H20 -178°, 7.05

**C=C[C@H](CCl)C[C@@H](Br)C=C**

1: C1-C2-C3-C4 -116°; C2-C3-C4-Cl5 -63°; C2-C3-C6-C7 -65°; C3-C6-C7-Br8 174°; C6-C7-C9-C10 124°, 0.00
2: C1-C2-C3-C4 -116°; C2-C3-C4-Cl5 174°; C2-C3-C6-C7 -67°; C3-C6-C7-Br8 167°; C6-C7-C9-C10 -9°, 0.68
3: C1-C2-C3-C4 4°; C2-C3-C4-Cl5 -74°; C2-C3-C6-C7 179°; C3-C6-C7-Br8 58°; C6-C7-C9-C10 1°, 1.21
4: C1-C2-C3-C4 -122°; C2-C3-C4-Cl5 64°; C2-C3-C6-C7 -62°; C3-C6-C7-Br8 168°; C6-C7-C9-C10 -11°, 1.73
5: C1-C2-C3-C4 124°; C2-C3-C4-Cl5 60°; C2-C3-C6-C7 -180°; C3-C6-C7-Br8 56°; C6-C7-C9-C10 123°, 1.94

**CC[C@]1(C)CC[C@H](OC)[C@H](OC)[C@@H]1OCc1cc(Br)sn1**

1: C1-C2-C3-C4 53°; C6-C7-O8-C9 75°; C7-C10-O11-C12 93°; C10-C13-O14-C15 100°; C13-O14-C15-C16 -71°; C2 on C3 axial; C4 on C3 equatorial; O8 on C7 equatorial; O11 on C10 axial; O14 on C13 equatorial, 0.00
2: C1-C2-C3-C4 -65°; C6-C7-O8-C9 73°; C7-C10-O11-C12 92°; C10-C13-O14-C15 99°; C13-O14-C15-C16 -72°; C2 on C3 axial; C4 on C3 equatorial; O8 on C7 equatorial; O11 on C10 axial; O14 on C13 equatorial, 0.30
3: C1-C2-C3-C4 -66°; C6-C7-O8-C9 72°; C7-C10-O11-C12 96°; C10-C13-O14-C15 83°; C13-O14-C15-C16 72°; C2 on C3 axial; C4 on C3 equatorial; O8 on C7 equatorial; O11 on C10 axial; O14 on C13 equatorial, 0.33
4: C1-C2-C3-C4 -65°; C6-C7-O8-C9 83°; C7-C10-O11-C12 149°; C10-C13-O14-C15 53°; C13-O14-C15-C16 56°; C2 on C3 equatorial; C4 on C3 axial; O8 on C7 axial; O11 on C10 equatorial; O14 on C13 axial, 1.04
5: C1-C2-C3-C4 55°; C6-C7-O8-C9 77°; C7-C10-O11-C12 53°; C10-C13-O14-C15 93°; C13-O14-C15-C16 -111°; C2 on C3 equatorial; C4 on C3 axial; O8 on C7 axial; O11 on C10 equatorial; O14 on C13 axial, 1.33